**Enthalpies of isomers of C8H13BBrNO3, computed (isolated molecules, 298.15 K, ±0.01 eV)**

isomer	ΔH relative to the lowest isomer listed (eV)
C#C[C@]1(OC)C[C@@H](C)[C@](Br)(B(O)O)N1	0.084
C#C[C@]1(OC)C[C@H](C)[C@](Br)(B(O)O)N1	0.036
C#C[C@]1(OC)C[C@@H](C)[C@@](Br)(B(O)O)N1	0.032
C#C[C@]1(OC)C[C@H](C)[C@@](Br)(B(O)O)N1	0.000